# Calculated conformers (gas phase, atoms numbered as in the SMILES, hydrogens last, ±0.4 kJ/mol)

## CC(=O)N/C=C/OCc1ccc(N)cc1

conformer: shape | energy above the lowest (kJ/mol)
1: C1-C2-N4-C5 178°; C2-N4-C5-C6 -179°; C5-C6-O7-C8 -1°; C6-O7-C8-C9 73°; O7-C8-C9-C10 46° | 0.0
2: C1-C2-N4-C5 -178°; C2-N4-C5-C6 180°; C5-C6-O7-C8 -1°; C6-O7-C8-C9 73°; O7-C8-C9-C10 46° | 0.0
3: C1-C2-N4-C5 179°; C2-N4-C5-C6 -178°; C5-C6-O7-C8 1°; C6-O7-C8-C9 73°; O7-C8-C9-C10 -129° | 0.1
4: C1-C2-N4-C5 -178°; C2-N4-C5-C6 177°; C5-C6-O7-C8 -3°; C6-O7-C8-C9 -178°; O7-C8-C9-C10 55° | 0.8
5: C1-C2-N4-C5 179°; C2-N4-C5-C6 1°; C5-C6-O7-C8 -4°; C6-O7-C8-C9 73°; O7-C8-C9-C10 30° | 5.8

## CC(=O)N/C=C/OCc1ccncc1

1: C1-C2-N4-C5 178°; C2-N4-C5-C6 -177°; C5-C6-O7-C8 1°; C6-O7-C8-C9 180°; O7-C8-C9-C10 7° | 0.0
2: C1-C2-N4-C5 179°; C2-N4-C5-C6 -177°; C5-C6-O7-C8 -2°; C6-O7-C8-C9 74°; O7-C8-C9-C10 -149° | 0.7
3: C1-C2-N4-C5 179°; C2-N4-C5-C6 -1°; C5-C6-O7-C8 0°; C6-O7-C8-C9 -179°; O7-C8-C9-C10 6° | 5.9
4: C1-C2-N4-C5 176°; C2-N4-C5-C6 9°; C5-C6-O7-C8 148°; C6-O7-C8-C9 -70°; O7-C8-C9-C10 101° | 6.5
5: C1-C2-N4-C5 179°; C2-N4-C5-C6 -5°; C5-C6-O7-C8 -145°; C6-O7-C8-C9 69°; O7-C8-C9-C10 68° | 6.5

## CC(=O)N/C=C\OCc1ccncc1

1: C1-C2-N4-C5 180°; C2-N4-C5-C6 -179°; C5-C6-O7-C8 -177°; C6-O7-C8-C9 73°; O7-C8-C9-C10 16° | 0.0
2: C1-C2-N4-C5 -179°; C2-N4-C5-C6 179°; C5-C6-O7-C8 -168°; C6-O7-C8-C9 -72°; O7-C8-C9-C10 163° | 0.4
3: C1-C2-N4-C5 -179°; C2-N4-C5-C6 180°; C5-C6-O7-C8 -150°; C6-O7-C8-C9 -172°; O7-C8-C9-C10 24° | 1.8
4: C1-C2-N4-C5 178°; C2-N4-C5-C6 -179°; C5-C6-O7-C8 149°; C6-O7-C8-C9 172°; O7-C8-C9-C10 -37° | 2.1
5: C1-C2-N4-C5 -178°; C2-N4-C5-C6 178°; C5-C6-O7-C8 -170°; C6-O7-C8-C9 180°; O7-C8-C9-C10 -90° | 4.2

## CC(=O)NCO/C=C\B(O)O

1: C1-C2-N4-C5 177°; C2-N4-C5-O6 -98°; N4-C5-O6-C7 72°; C5-O6-C7-C8 -169°; C7-C8-B9-O10 -1° | 0.0
2: C1-C2-N4-C5 179°; C2-N4-C5-O6 -98°; N4-C5-O6-C7 72°; C5-O6-C7-C8 -169°; C7-C8-B9-O10 -2° | 8.9
3: C1-C2-N4-C5 -176°; C2-N4-C5-O6 90°; N4-C5-O6-C7 172°; C5-O6-C7-C8 165°; C7-C8-B9-O10 178° | 10.4

## CC(=O)NCO/C=C/Br

1: C1-C2-N4-C5 180°; C2-N4-C5-O6 -118°; N4-C5-O6-C7 75°; C5-O6-C7-C8 3° | 0.0
2: C1-C2-N4-C5 -170°; C2-N4-C5-O6 89°; N4-C5-O6-C7 -180°; C5-O6-C7-C8 1° | 6.4
3: C1-C2-N4-C5 -15°; C2-N4-C5-O6 -75°; N4-C5-O6-C7 180°; C5-O6-C7-C8 0° | 11.2
4: C1-C2-N4-C5 12°; C2-N4-C5-O6 73°; N4-C5-O6-C7 75°; C5-O6-C7-C8 1° | 13.6

## CC(=O)NCO/C=C/C#N

1: C1-C2-N4-C5 -179°; C2-N4-C5-O6 -117°; N4-C5-O6-C7 76°; C5-O6-C7-C8 2° | 0.0
2: C1-C2-N4-C5 176°; C2-N4-C5-O6 -95°; N4-C5-O6-C7 73°; C5-O6-C7-C8 -174° | 2.1
3: C1-C2-N4-C5 179°; C2-N4-C5-O6 -96°; N4-C5-O6-C7 73°; C5-O6-C7-C8 -175° | 2.1
4: C1-C2-N4-C5 -179°; C2-N4-C5-O6 96°; N4-C5-O6-C7 -73°; C5-O6-C7-C8 174° | 2.1
5: C1-C2-N4-C5 -15°; C2-N4-C5-O6 -76°; N4-C5-O6-C7 -179°; C5-O6-C7-C8 -1° | 13.6